Computed bond strengths (isolated molecules, 298.15 K, ±0.5 kcal/mol)

**NCC(=O)C1CCC1**

bond	radicals formed	bond dissociation enthalpy (kcal/mol)
N-H	[NH]CC(=O)C1CCC1 + [H]	100.5
C-H	NCC(=O)C1C[CH]C1 + [H]	100.1
C-H	NCC(=O)C1[CH]CC1 + [H]	99.9
C-H	NCC(=O)[C]1CCC1 + [H]	90.8
C-C	NC[C]=O + [CH]1CCC1	84.4
C-N	[NH2] + [CH2]C(=O)C1CCC1	80.6
C-C	[CH2]N + O=[C]C1CCC1	77.0
C-H	N[CH]C(=O)C1CCC1 + [H]	75.8

**SC12CCCOC1CC2**

bond	radicals formed	bond dissociation enthalpy (kcal/mol)
C-H	SC12C[CH]C1OCCC2 + [H]	101.4
C-H	SC12[CH]CC1OCCC2 + [H]	101.0
C-H	SC12C[CH]COC1CC2 + [H]	99.5
C-H	SC12[CH]CCOC1CC2 + [H]	97.2
C-H	SC12CCCO[C]1CC2 + [H]	96.9
C-H	SC12CC[CH]OC1CC2 + [H]	95.3
S-H	[S]C12CCCOC1CC2 + [H]	86.9
C-S	[SH] + C1COC2CC[C]2C1	76.8

**C#Cc1cc2cccc([N+](=O)[O-])c2[nH]1**

bond	radicals formed	bond dissociation enthalpy (kcal/mol)
C-C	[C]#C + O=[N+]([O-])c1cccc2c[c][nH]c12	146.8
C-H	[C]#Cc1cc2cccc([N+](=O)[O-])c2[nH]1 + [H]	126.7
C-H	C#Cc1[c]c2cccc([N+](=O)[O-])c2[nH]1 + [H]	121.1
C-H	C#Cc1cc2cc[c]c([N+](=O)[O-])c2[nH]1 + [H]	115.8
C-H	C#Cc1cc2c[c]cc([N+](=O)[O-])c2[nH]1 + [H]	114.0
C-H	C#Cc1cc2[c]ccc([N+](=O)[O-])c2[nH]1 + [H]	113.7
N-H	C#CC1=Cc2cccc([N+](=O)[O-])c2[N]1 + [H]	103.6
C-N	C#Cc1cc2ccc[c]c2[nH]1 + O=[N+][O-]	77.5

**COC(=O)CC=Cc1cccc(OC)c1**

bond	radicals formed	bond dissociation enthalpy (kcal/mol)
C-C	[CH]=CCC(=O)OC + COc1c[c]ccc1	116.9
C-H	COC(=O)CC=Cc1[c]ccc(OC)c1 + [H]	114.0
C-H	COC(=O)CC=Cc1cc[c]c(OC)c1 + [H]	113.2
C-H	COC(=O)CC=Cc1c[c]cc(OC)c1 + [H]	112.8
C-H	COC(=O)CC=Cc1[c]c(OC)ccc1 + [H]	112.5
C-H	COC(=O)C[C]=Cc1cccc(OC)c1 + [H]	109.3
C-H	COC(=O)CC=[C]c1cccc(OC)c1 + [H]	104.8
C-O	COC(=O)CC=Cc1c[c]ccc1 + C[O]	102.0
C-O	C[O] + COc1cccc(C=CC[C]=O)c1	100.1
C-H	[CH2]OC(=O)CC=Cc1cccc(OC)c1 + [H]	99.8
C-H	[CH2]Oc1cccc(C=CCC(=O)OC)c1 + [H]	98.1
C-C	[CH2]C(=O)OC + [CH]=Cc1cccc(OC)c1	96.9
C-O	[CH3] + COc1cccc(C=CCC([O])=O)c1	87.8
C-H	COC(=O)[CH]C=Cc1cccc(OC)c1 + [H]	77.3
C-C	CO[C]=O + [CH2]C=Cc1cccc(OC)c1	74.2
C-O	COC(=O)CC=Cc1cccc([O])c1 + [CH3]	65.1

**CC(N)(C#N)c1ccc(N)cc1**

bond	radicals formed	bond dissociation enthalpy (kcal/mol)
C-H	CC(N)(C#N)c1[c]cc(N)cc1 + [H]	113.2
C-H	CC(N)(C#N)c1c[c]c(N)cc1 + [H]	113.2
C-N	CC(N)(C#N)c1cc[c]cc1 + [NH2]	104.8
C-H	[CH2]C(N)(C#N)c1ccc(N)cc1 + [H]	103.4
N-H	CC([NH])(C#N)c1ccc(N)cc1 + [H]	102.8
C-C	C[C](N)c1ccc(N)cc1 + [C]#N	102.0
N-H	CC(N)(C#N)c1ccc([NH])cc1 + [H]	91.5
C-C	C[C](N)C#N + Nc1cc[c]cc1	87.2
C-N	C[C](C#N)c1ccc(N)cc1 + [NH2]	66.5
C-C	[CH3] + N#C[C](N)c1ccc(N)cc1	66.2

**C=Cc1cncc(OC)c1**

bond	radicals formed	bond dissociation enthalpy (kcal/mol)
C-C	[CH]=C + COc1c[c]cnc1	116.1
C-H	C=Cc1[c]c(OC)cnc1 + [H]	111.9
C-H	[CH]=Cc1cncc(OC)c1 + [H]	110.9
C-H	C=Cc1[c]ncc(OC)c1 + [H]	107.2
C-H	C=Cc1cn[c]c(OC)c1 + [H]	106.0
C-H	C=[C]c1cncc(OC)c1 + [H]	103.3
C-O	C=Cc1c[c]cnc1 + C[O]	101.6
C-H	[CH2]Oc1cncc(C=C)c1 + [H]	97.9
C-O	C=Cc1cncc([O])c1 + [CH3]	66.1

**CC(=O)Oc1cc(N)cc(OC(C)=O)c1**

bond	radicals formed	bond dissociation enthalpy (kcal/mol)
C-H	CC(=O)Oc1[c]c(OC(C)=O)cc(N)c1 + [H]	116.1
C-H	CC(=O)Oc1[c]c(N)cc(OC(C)=O)c1 + [H]	114.2
C-N	CC(=O)Oc1c[c]cc(OC(C)=O)c1 + [NH2]	104.9
C-O	CC([O])=O + CC(=O)Oc1c[c]cc(N)c1	99.7
C-H	[CH2]C(=O)Oc1cc(N)cc(OC(C)=O)c1 + [H]	98.6
C-C	[CH3] + CC(=O)Oc1cc(N)cc(O[C]=O)c1	92.7
N-H	CC(=O)Oc1cc([NH])cc(OC(C)=O)c1 + [H]	91.8
C-O	C[C]=O + CC(=O)Oc1cc(N)cc([O])c1	75.4

**CC(=O)NC(C)CC1CC1**

bond	radicals formed	bond dissociation enthalpy (kcal/mol)
C-H	CC(=O)NC(C)CC1[CH]C1 + [H]	108.9
N-H	CC(=O)[N]C(C)CC1CC1 + [H]	106.8
C-H	CC(=O)NC(C)C[C]1CC1 + [H]	105.8
C-H	[CH2]C(CC1CC1)NC(C)=O + [H]	102.0
C-C	[CH2]C(C)NC(C)=O + [CH]1CC1	99.1
C-H	[CH2]C(=O)NC(C)CC1CC1 + [H]	98.6
C-H	CC(=O)NC(C)[CH]C1CC1 + [H]	97.4
C-N	C[C]=O + CC([NH])CC1CC1	96.8
C-N	CC([NH])=O + C[CH]CC1CC1	96.1
C-H	C[C](CC1CC1)NC(C)=O + [H]	94.1
C-C	[CH3] + CC(CC1CC1)N[C]=O	88.0
C-C	CC(=O)N[CH]CC1CC1 + [CH3]	83.5
C-C	C[CH]NC(C)=O + [CH2]C1CC1	80.9